Electron affinities of radicals, computed (isolated molecules, 298.15 K, ±2 kJ/mol)

radical: anion; electron affinity (kJ/mol)
- C=CC1[C](OC)C(=O)NC1=O: C=CC1C(=O)NC(=O)[C-]1OC; 173.8
- C=CCC1[C](c2ccco2)C(=O)NC1=O: C=CCC1C(=O)NC(=O)[C-]1c1ccco1; 208.4
- C=C[C]1CC(=O)NC1=O: C=C[C-]1CC(=O)NC1=O; 208.7
- CC#C[C]1CC(=O)NC1=O: CC#C[C-]1CC(=O)NC1=O; 210.0
- C=CC1[C](S)C(=O)NC1=O: C=CC1C(=O)NC(=O)[C-]1S; 212.6
- C=CC[C]1C(=O)NC(=O)C1c1ccco1: C=CC[C-]1C(=O)NC(=O)C1c1ccco1; 216.7
- C=CC1[CH]C(=O)NC1=O: C=CC1[CH-]C(=O)NC1=O; 218.9
- CC#CC1[C](OC(C)=O)C(=O)NC1=O: CC#CC1C(=O)NC(=O)[C-]1OC(C)=O; 220.5
- CC#CC1[CH]C(=O)NC1=O: CC#CC1[CH-]C(=O)NC1=O; 220.9
- C[C]1C(=O)NC(=O)C1C(C)=O: CC(=O)C1C(=O)NC(=O)[C-]1C; 223.2
- CC(=O)C1[C](S)C(=O)NC1=O: CC(=O)C1C(=O)NC(=O)[C-]1S; 226.1
- C=CCC1[C](CO)C(=O)NC1=O: C=CCC1C(=O)NC(=O)[C-]1CO; 229.4
- C=C[C]1C(=O)NC(=O)C1OC: C=C[C-]1C(=O)NC(=O)C1OC; 232.0
- C=CC[C]1C(=O)NC(=O)C1CO: C=CC[C-]1C(=O)NC(=O)C1CO; 232.3
- CC(=O)C1[C](C2CCC2)C(=O)NC1=O: CC(=O)C1C(=O)NC(=O)[C-]1C1CCC1; 232.6
- CC#CC1[C](Cl)C(=O)NC1=O: CC#CC1C(=O)NC(=O)[C-]1Cl; 233.7
- C=C[C]1C(=O)NC(=O)C1S: C=C[C-]1C(=O)NC(=O)C1S; 233.7
- [CH2]C(=O)OC1C(=O)NC(=O)C1C#CC: [CH2-]C(=O)OC1C(=O)NC(=O)C1C#CC; 235.3
- [CH2]C(=O)C1C(=O)NC(=O)C1C: [CH2-]C(=O)C1C(=O)NC(=O)C1C; 236.9
- [CH2]C(=O)C1C(=O)NC(=O)C1C1CCC1: [CH2-]C(=O)C1C(=O)NC(=O)C1C1CCC1; 239.2
- CC#C[C]1C(=O)NC(=O)C1OC(C)=O: CC#C[C-]1C(=O)NC(=O)C1OC(C)=O; 243.7
- [CH2]C(=O)C1C(=O)NC(=O)C1S: [CH2-]C(=O)C1C(=O)NC(=O)C1S; 260.5
- C=CCC1C(=O)NC(=O)C1C[O]: C=CCC1C(=O)NC(=O)C1C[O-]; 261.3
- C=CC[C]1C(=O)NC(=O)C1C#N: C=CC[C-]1C(=O)NC(=O)C1C#N; 264.1
- C=CC1C(=O)NC(=O)C1[S]: C=CC1C(=O)NC(=O)C1[S-]; 279.3
- CC(=O)C1C(=O)NC(=O)C1[S]: CC(=O)C1C(=O)NC(=O)C1[S-]; 288.5
- CC(=O)[C]1C(=O)NC(=O)C1C: CC(=O)[C-]1C(=O)NC(=O)C1C; 300.2
- CC(=O)[C]1C(=O)NC(=O)C1C1CCC1: CC(=O)[C-]1C(=O)NC(=O)C1C1CCC1; 300.8
- C=CCC1[C](C#N)C(=O)NC1=O: C=CCC1C(=O)NC(=O)[C-]1C#N; 305.1
- CC(=O)[C]1C(=O)NC(=O)C1S: CC(=O)[C-]1C(=O)NC(=O)C1S; 327.7
- C=CC1CC(=O)[N]C1=O: C=CC1CC(=O)[N-]C1=O; 401.6
- C=CCC1C(=O)[N]C(=O)C1c1ccco1: C=CCC1C(=O)[N-]C(=O)C1c1ccco1; 413.4
- CC(=O)C1C(=O)[N]C(=O)C1C1CCC1: CC(=O)C1C(=O)[N-]C(=O)C1C1CCC1; 415.4
- CC(=O)C1C(=O)[N]C(=O)C1C: CC(=O)C1C(=O)[N-]C(=O)C1C; 421.3
- C=CCC1C(=O)[N]C(=O)C1CO: C=CCC1C(=O)[N-]C(=O)C1CO; 427.8
- CC#CC1C(=O)[N]C(=O)C1Cl: CC#CC1C(=O)[N-]C(=O)C1Cl; 438.4
- C=CCC1C(=O)[N]C(=O)C1C#N: C=CCC1C(=O)[N-]C(=O)C1C#N; 458.1